Geometry, calculated (gas phase, Å, at the energy minimum):

24
C9H11NO3
C 1.168 2.322 -0.266
H 1.299 -2.173 -0.763
C 1.076 -1.923 0.269
H 1.633 -2.126 2.288
O -3.548 -0.820 -0.616
C -1.382 -1.609 -0.087
H 1.876 0.610 0.762
H -0.247 -0.851 1.558
H -4.275 -0.285 -0.272
O -2.667 -0.144 1.328
C 0.950 3.727 -2.214
C 1.843 -2.379 1.256
H 0.041 1.791 -1.964
C -2.569 -0.769 0.306
H 1.795 3.073 0.197
H -1.318 -1.674 -1.171
C 0.917 1.091 0.532
H 0.451 1.364 1.487
C -0.107 -1.030 0.487
H 2.692 -3.019 1.065
H -1.545 -2.616 0.300
N 1.172 4.693 -2.813
O 0.077 0.216 -0.181
C 0.670 2.528 -1.488
SMILES: C=C[C@H](CC(=O)O)OC/C=C/C#N

28
C10H14O4
H 1.705 -0.854 -0.127
H 2.492 0.019 1.894
H 3.351 -1.481 1.570
C 2.693 -0.980 2.280
C -3.298 -0.016 0.050
C 0.515 -1.895 1.263
O 1.368 1.895 -0.174
O -0.344 -0.227 -1.708
C 0.709 2.373 -1.061
H -0.769 0.551 0.164
C -2.554 0.371 -0.984
H -0.916 2.149 -2.423
C -1.089 0.661 -0.876
H 2.101 3.479 -1.623
H -4.352 -0.226 -0.057
H -2.865 -0.128 1.036
C -0.139 -1.503 -1.119
H -1.090 -1.955 -0.822
O 1.192 3.308 -1.900
O 1.086 -2.248 3.500
C 1.409 -1.754 2.435
H 0.302 -2.114 -1.907
C -0.732 2.052 -1.354
H -0.412 -2.423 1.458
C 0.788 -1.404 0.051
H -1.345 2.797 -0.843
H 3.183 -0.917 3.246
H -2.990 0.469 -1.972
SMILES: C=C[C@H](CC(=O)O)OC/C=C/C(C)=O

28
C10H14O4
O -1.880 -1.440 -2.023
H 2.600 -0.550 -2.017
O -0.846 -0.603 0.864
H -1.263 0.658 -0.712
O -3.601 -2.519 -1.086
H -1.977 2.491 2.940
C -2.034 1.505 1.086
H 1.051 -0.805 1.534
H 4.613 1.150 -1.681
H -3.394 -3.115 -1.818
C 4.718 0.527 -0.792
C -1.711 1.613 2.372
C -1.713 0.313 0.227
H -1.171 0.824 2.875
H -3.364 -0.938 0.790
H 0.365 -0.963 -1.276
C 3.372 0.314 -0.151
H -3.748 0.211 -0.485
O 3.161 0.616 1.011
C 0.522 -0.225 0.780
H -2.575 2.305 0.591
C -2.726 -1.499 -1.169
H 0.656 0.826 1.044
C -2.975 -0.462 -0.108
H 5.126 -0.431 -1.117
C 1.072 -0.515 -0.586
C 2.325 -0.285 -1.004
H 5.395 0.997 -0.086
SMILES: C=C[C@H](CC(=O)O)OC/C=C\C(C)=O